**Enthalpies of isomers (computed, isolated molecules, 298.15 K, machine-learned potential, ±0.3 kcal/mol)**

C17H29NO4S2

isomer: relative enthalpy (kcal/mol)
COC(=O)[C@@]1(S)C[C@@H](S)C[C@H]2[C@H]1[C@@H](OC[C@@H]1CCCN1)C[C@H]2OC: 3.3
COC(=O)[C@@]1(S)C[C@@H](S)C[C@H]2[C@@H]1[C@H](OC[C@H]1CCCN1)C[C@@H]2OC: 4.3
COC(=O)[C@@]1(S)C[C@@H](S)C[C@H]2[C@@H]1[C@@H](OC[C@@H]1CCCN1)C[C@H]2OC: 5.6
COC(=O)[C@@]1(S)C[C@@H](S)C[C@@H]2[C@@H]1[C@H](OC[C@H]1CCCN1)C[C@H]2OC: 0.0

C10H21BO4Si

C[C@@]12CCO[C@H]1[C@](B(O)O)([Si](C)(C)C)CO2: 17.4
C[C@@]12CCO[C@@H]1[C@@](B(O)O)([Si](C)(C)C)CO2: 0.0
C[C@@]12CCO[C@@H]1[C@](B(O)O)([Si](C)(C)C)CO2: 1.2

C11H18OS

C1CC[C@@]23CSCC[C@@H]2CO[C@H]3C1: 0.0
C1CC[C@@]23CSCC[C@H]2CO[C@H]3C1: 4.6
C1CC[C@@]23CSCC[C@@H]2CO[C@@H]3C1: 1.6
C1CC[C@@]23CSCC[C@H]2CO[C@@H]3C1: 20.4

C15H20O

C=C[C@@H](CO)C[C@H](C=C)c1ccc(C)cc1: 0.0
C=C[C@@H](CO)C[C@@H](C=C)c1ccc(C)cc1: 0.2

C8H10O3

C=C/C=C/C(=O)OC[C@@H]1CO1: 0.0
C=C/C=C\C(=O)OC[C@@H]1CO1: 1.7

C13H15NO3

COC[C@@H]1C(=O)NC(=O)[C@H]1c1ccc(C)cc1: 0.0
COC[C@@H]1C(=O)NC(=O)[C@@H]1c1ccc(C)cc1: 0.8

C8H13NO2S

CS[C@@H]1CCC(=O)[C@H](C(N)=O)C1: 0.8
CS[C@@H]1CCC(=O)[C@@H](C(N)=O)C1: 0.0

C14H16N2O

CC(C)(C)c1cccc(/C=N/c2ccno2)c1: 0.0
CC(C)(C)c1cccc(/C=N\c2ccno2)c1: 5.8